Reaction thermochemistry (computed, isolated molecules, 298.15 K, ±3 kJ/mol)

reaction: heat of reaction (kJ/mol); Gibbs energy of reaction (kJ/mol)
O=CC(C=Cc1ccco1)B(O)O + chlorine, ClCl ⇌ O=CC(C=Cc1cc(Cl)co1)B(O)O + hydrogen chloride, Cl: -102.7; -104.1
O=CC(C=Cc1ccco1)B(O)O + hydrogen peroxide, OO ⇌ O=C(O)C(C=Cc1ccco1)B(O)O + water, O: -364.6; -362.2
O=CC(C=Cc1ccco1)B(O)O + nitric acid, O[N+](=O)[O-] ⇌ O=CC(C=Cc1ccc([N+](=O)[O-])o1)B(O)O + water, O: -102.4; -100.2
O=CC(C=Cc1ccco1)B(O)O + methylamine, CN ⇌ CN=CC(C=Cc1ccco1)B(O)O + water, O: -21.9; -19.4